Enthalpies of homolysis (computed, isolated molecules, 298.15 K, machine-learned potential, ±0.5 kcal/mol):

**CCN1CC(CO)CC1=O**

{"bond": "C-C", "radicals_formed": "methyl radical, [CH3] + [CH2]N1CC(CO)CC1=O", "enthalpy_of_homolysis_kcal_per_mol": 82.5}
{"bond": "C-N", "radicals_formed": "ethyl radical, [CH2]C + O=C1CC(CO)C[N]1", "enthalpy_of_homolysis_kcal_per_mol": 94.6}
{"bond": "C-C", "radicals_formed": "CCN1C[CH]CC1=O + [CH2]O", "enthalpy_of_homolysis_kcal_per_mol": 85.3}
{"bond": "C-O", "radicals_formed": "[CH2]C1CC(=O)N(CC)C1 + hydroxyl radical, [OH]", "enthalpy_of_homolysis_kcal_per_mol": 94.8}
{"bond": "C-H", "radicals_formed": "[CH2]CN1CC(CO)CC1=O + hydrogen atom, [H]", "enthalpy_of_homolysis_kcal_per_mol": 102.0}
{"bond": "C-H", "radicals_formed": "C[CH]N1CC(CO)CC1=O + hydrogen atom, [H]", "enthalpy_of_homolysis_kcal_per_mol": 92.6}
{"bond": "C-H", "radicals_formed": "CCN1[CH]C(CO)CC1=O + hydrogen atom, [H]", "enthalpy_of_homolysis_kcal_per_mol": 92.8}
{"bond": "C-H", "radicals_formed": "CCN1C[C](CO)CC1=O + hydrogen atom, [H]", "enthalpy_of_homolysis_kcal_per_mol": 97.7}
{"bond": "C-H", "radicals_formed": "CCN1CC([CH]O)CC1=O + hydrogen atom, [H]", "enthalpy_of_homolysis_kcal_per_mol": 95.5}
{"bond": "O-H", "radicals_formed": "CCN1CC(C[O])CC1=O + hydrogen atom, [H]", "enthalpy_of_homolysis_kcal_per_mol": 105.0}
{"bond": "C-H", "radicals_formed": "CCN1CC(CO)[CH]C1=O + hydrogen atom, [H]", "enthalpy_of_homolysis_kcal_per_mol": 96.0}

**COc1cc(C)ccn1**

{"bond": "C-O", "radicals_formed": "methyl radical, [CH3] + Cc1ccnc([O])c1", "enthalpy_of_homolysis_kcal_per_mol": 73.5}
{"bond": "C-O", "radicals_formed": "methoxy radical, C[O] + Cc1c[c]ncc1", "enthalpy_of_homolysis_kcal_per_mol": 104.6}
{"bond": "C-C", "radicals_formed": "COc1c[c]ccn1 + methyl radical, [CH3]", "enthalpy_of_homolysis_kcal_per_mol": 103.8}
{"bond": "C-H", "radicals_formed": "[CH2]Oc1cc(C)ccn1 + hydrogen atom, [H]", "enthalpy_of_homolysis_kcal_per_mol": 98.3}
{"bond": "C-H", "radicals_formed": "COc1[c]c(C)ccn1 + hydrogen atom, [H]", "enthalpy_of_homolysis_kcal_per_mol": 114.7}
{"bond": "C-H", "radicals_formed": "[CH2]c1ccnc(OC)c1 + hydrogen atom, [H]", "enthalpy_of_homolysis_kcal_per_mol": 91.3}
{"bond": "C-H", "radicals_formed": "COc1cc(C)[c]cn1 + hydrogen atom, [H]", "enthalpy_of_homolysis_kcal_per_mol": 114.5}
{"bond": "C-H", "radicals_formed": "COc1cc(C)c[c]n1 + hydrogen atom, [H]", "enthalpy_of_homolysis_kcal_per_mol": 108.1}

**CSC(O)C(=O)CO**

{"bond": "C-S", "radicals_formed": "methyl radical, [CH3] + O=C(CO)C(O)[S]", "enthalpy_of_homolysis_kcal_per_mol": 75.8}
{"bond": "C-S", "radicals_formed": "C[S] + O=C([CH]O)CO", "enthalpy_of_homolysis_kcal_per_mol": 55.7}
{"bond": "C-O", "radicals_formed": "CS[CH]C(=O)CO + hydroxyl radical, [OH]", "enthalpy_of_homolysis_kcal_per_mol": 80.0}
{"bond": "C-C", "radicals_formed": "CS[CH]O + O=[C]CO", "enthalpy_of_homolysis_kcal_per_mol": 80.3}
{"bond": "C-C", "radicals_formed": "CSC(O)[C]=O + [CH2]O", "enthalpy_of_homolysis_kcal_per_mol": 85.1}
{"bond": "C-O", "radicals_formed": "[CH2]C(=O)C(O)SC + hydroxyl radical, [OH]", "enthalpy_of_homolysis_kcal_per_mol": 87.8}
{"bond": "C-H", "radicals_formed": "[CH2]SC(O)C(=O)CO + hydrogen atom, [H]", "enthalpy_of_homolysis_kcal_per_mol": 95.4}
{"bond": "C-H", "radicals_formed": "CS[C](O)C(=O)CO + hydrogen atom, [H]", "enthalpy_of_homolysis_kcal_per_mol": 77.2}
{"bond": "O-H", "radicals_formed": "CSC([O])C(=O)CO + hydrogen atom, [H]", "enthalpy_of_homolysis_kcal_per_mol": 105.6}
{"bond": "C-H", "radicals_formed": "CSC(O)C(=O)[CH]O + hydrogen atom, [H]", "enthalpy_of_homolysis_kcal_per_mol": 79.9}
{"bond": "O-H", "radicals_formed": "CSC(O)C(=O)C[O] + hydrogen atom, [H]", "enthalpy_of_homolysis_kcal_per_mol": 107.2}

**NCOC[N+](=O)[O-]**

{"bond": "C-N", "radicals_formed": "amino radical, [NH2] + [CH2]OC[N+](=O)[O-]", "enthalpy_of_homolysis_kcal_per_mol": 91.1}
{"bond": "C-O", "radicals_formed": "[CH2]N + [O]C[N+](=O)[O-]", "enthalpy_of_homolysis_kcal_per_mol": 86.2}
{"bond": "C-O", "radicals_formed": "NC[O] + [CH2][N+](=O)[O-]", "enthalpy_of_homolysis_kcal_per_mol": 86.7}
{"bond": "N-H", "radicals_formed": "[NH]COC[N+](=O)[O-] + hydrogen atom, [H]", "enthalpy_of_homolysis_kcal_per_mol": 102.2}
{"bond": "C-H", "radicals_formed": "N[CH]OC[N+](=O)[O-] + hydrogen atom, [H]", "enthalpy_of_homolysis_kcal_per_mol": 95.7}
{"bond": "C-H", "radicals_formed": "NCO[CH][N+](=O)[O-] + hydrogen atom, [H]", "enthalpy_of_homolysis_kcal_per_mol": 90.9}
{"bond": "C-N", "radicals_formed": "[CH2]OCN + O=[N+][O-]", "enthalpy_of_homolysis_kcal_per_mol": 58.8}